Effects of one substituent, calculated (gas phase, 298.15 K, ±2 kJ/mol)

**Bond dissociation enthalpy**

| substituent | molecule | product | bond dissociation enthalpy (kJ/mol) |
| --- | --- | --- | --- |
| tert-butyl | CN(C)c1ccccc1C(C)(C)C | CN(C)c1ccc[c]c1C(C)(C)C + [H] | 460.6 |
| isopropyl | CC(C)c1ccccc1N(C)C | CC(C)c1[c]cccc1N(C)C + [H] | 465.9 |
| vinyl | C=Cc1ccccc1N(C)C | C=Cc1[c]cccc1N(C)C + [H] | 469.2 |
| fluoro | CN(C)c1ccccc1F | CN(C)c1ccc[c]c1F + [H] | 471.7 |
| amino | CN(C)c1ccccc1N | CN(C)c1ccc[c]c1N + [H] | 472.2 |
| mercapto | CN(C)c1ccccc1S | CN(C)c1ccc[c]c1S + [H] | 472.3 |
| ethynyl | C#Cc1ccccc1N(C)C | C#Cc1[c]cccc1N(C)C + [H] | 474.7 |
| acetamido | CC(=O)Nc1ccccc1N(C)C | CC(=O)Nc1[c]cccc1N(C)C + [H] | 474.8 |
| trifluoromethyl | CN(C)c1ccccc1C(F)(F)F | CN(C)c1ccc[c]c1C(F)(F)F + [H] | 475.3 |
| acetoxy | CC(=O)Oc1ccccc1N(C)C | CC(=O)Oc1[c]cccc1N(C)C + [H] | 478.5 |
| nitro | CN(C)c1ccccc1[N+](=O)[O-] | CN(C)c1ccc[c]c1[N+](=O)[O-] + [H] | 479.4 |
| methylsulfonyl | CN(C)c1ccccc1S(C)(=O)=O | CN(C)c1ccc[c]c1S(C)(=O)=O + [H] | 479.7 |

| substituent | molecule | product | bond dissociation enthalpy (kJ/mol) |
| --- | --- | --- | --- |
| isopropyl | CC#CC(CC(C)C)OC(C)=O | CC#CC([O])CC(C)C + C[C]=O | 420.1 |
| 2-furyl | CC#CC(Cc1ccco1)OC(C)=O | CC#CC([O])Cc1ccco1 + C[C]=O | 420.8 |
| difluoromethyl | CC#CC(CC(F)F)OC(C)=O | CC#CC([O])CC(F)F + C[C]=O | 421.5 |
| 4-aminophenyl | CC#CC(Cc1ccc(N)cc1)OC(C)=O | CC#CC([O])Cc1ccc(N)cc1 + C[C]=O | 421.8 |
| H | CC#CC(C)OC(C)=O | CC#CC(C)[O] + C[C]=O | 422.1 |
| methylthio | CC#CC(CSC)OC(C)=O | CC#CC([O])CSC + C[C]=O | 423.6 |
| 4-fluorophenyl | CC#CC(Cc1ccc(F)cc1)OC(C)=O | CC#CC([O])Cc1ccc(F)cc1 + C[C]=O | 423.6 |

**Deprotonation enthalpy**

| substituent | molecule | product | deprotonation enthalpy (kJ/mol) |
| --- | --- | --- | --- |
| trifluoromethyl | FC(F)(F)c1cc(Cl)n[nH]1 | FC(F)(F)c1cc(Cl)n[n-]1 | 1381.4 |
| acetyl | CC(=O)c1cc(Cl)n[nH]1 | CC(=O)c1cc(Cl)n[n-]1 | 1395.5 |
| carboxy | O=C(O)c1cc(Cl)n[nH]1 | O=C(O)c1cc(Cl)n[n-]1 | 1399.9 |
| fluoro | Fc1cc(Cl)n[nH]1 | Fc1cc(Cl)n[n-]1 | 1400.7 |
| acetamido | CC(=O)Nc1cc(Cl)n[nH]1 | CC(=O)Nc1cc(Cl)n[n-]1 | 1412.0 |
| phenyl | Clc1cc(-c2ccccc2)[nH]n1 | Clc1cc(-c2ccccc2)[n-]n1 | 1414.2 |
| methylthio | CSc1cc(Cl)n[nH]1 | CSc1cc(Cl)n[n-]1 | 1424.0 |
| methoxy | COc1cc(Cl)n[nH]1 | COc1cc(Cl)n[n-]1 | 1430.0 |
| benzyl | Clc1cc(Cc2ccccc2)[nH]n1 | Clc1cc(Cc2ccccc2)[n-]n1 | 1430.8 |
| amino | Nc1cc(Cl)n[nH]1 | Nc1cc(Cl)n[n-]1 | 1438.7 |
| isopropyl | CC(C)c1cc(Cl)n[nH]1 | CC(C)c1cc(Cl)n[n-]1 | 1440.7 |
| ethyl | CCc1cc(Cl)n[nH]1 | CCc1cc(Cl)n[n-]1 | 1443.4 |